Enthalpies of homolysis of O=C(CC(F)(F)F)c1cccc(Cl)c1 (computed, gas phase, 298.15 K, ±2 kJ/mol)

bond: radicals formed, enthalpy of homolysis (kJ/mol)
C-F: O=C(C[C](F)F)c1cccc(Cl)c1 + [F], 529
C-H: O=C(CC(F)(F)F)c1cc[c]c(Cl)c1 + [H], 480
C-H: O=C(CC(F)(F)F)c1[c]c(Cl)ccc1 + [H], 474
C-H: O=C(CC(F)(F)F)c1c[c]cc(Cl)c1 + [H], 474
C-H: O=C(CC(F)(F)F)c1[c]ccc(Cl)c1 + [H], 471
C-H: O=C([CH]C(F)(F)F)c1cccc(Cl)c1 + [H], 412
C-C: O=[C]CC(F)(F)F + Clc1c[c]ccc1, 408
C-Cl: O=C(CC(F)(F)F)c1c[c]ccc1 + [Cl], 403
C-C: [CH2]C(=O)c1cccc(Cl)c1 + F[C](F)F, 382
C-C: O=[C]c1cccc(Cl)c1 + [CH2]C(F)(F)F, 349